**Conformers of CP(C)/C=C/[C@@H]1C[C@H]1Cc1ccccc1, calculated (gas phase, atoms numbered as in the SMILES, hydrogens last, from a machine-learned potential, ±0.004 eV)**

conformer	shape	ΔE (eV)
1	C1-P2-C4-C5 -133°; C4-C5-C6-C7 -148°; C7-C8-C9-C10 152°; C8-C9-C10-C11 85°	0.000
2	C1-P2-C4-C5 -131°; C4-C5-C6-C7 -146°; C7-C8-C9-C10 -84°; C8-C9-C10-C11 -82°	0.007
3	C1-P2-C4-C5 -129°; C4-C5-C6-C7 -12°; C7-C8-C9-C10 153°; C8-C9-C10-C11 -93°	0.057
4	C1-P2-C4-C5 -128°; C4-C5-C6-C7 -11°; C7-C8-C9-C10 152°; C8-C9-C10-C11 82°	0.057
5	C1-P2-C4-C5 -128°; C4-C5-C6-C7 97°; C7-C8-C9-C10 156°; C8-C9-C10-C11 -90°	0.060